## Conformers, calculated (isolated molecules, atoms numbered as in the SMILES, hydrogens last, machine-learned potential, ±0.1 kcal/mol)

### C#CCC(=O)/C=C(\O)C(C)=O

{"conformer": "1", "shape": "C2-C3-C4-O5 149°; C3-C4-C6-C7 -177°; C6-C7-O8-H16 0°; C6-C7-C9-C10 180°; hydrogen bond O8-H···O5 1.67 Å", "relative_energy_kcal_per_mol": 0.00}
{"conformer": "2", "shape": "C2-C3-C4-O5 -177°; C3-C4-C6-C7 179°; C6-C7-O8-H16 0°; C6-C7-C9-C10 179°; hydrogen bond O8-H···O5 1.66 Å", "relative_energy_kcal_per_mol": 0.04}
{"conformer": "3", "shape": "C2-C3-C4-O5 0°; C3-C4-C6-C7 180°; C6-C7-O8-H16 0°; C6-C7-C9-C10 180°; hydrogen bond O8-H···O5 1.69 Å", "relative_energy_kcal_per_mol": 0.77}
{"conformer": "4", "shape": "C2-C3-C4-O5 163°; C3-C4-C6-C7 -178°; C6-C7-O8-H16 0°; C6-C7-C9-C10 -1°; hydrogen bond O8-H···O5 1.69 Å", "relative_energy_kcal_per_mol": 2.69}

### O=C1C[C@@H](c2ccccc2)CN1Cl

{"conformer": "1", "shape": "C3-C4-C5-C6 -123°", "relative_energy_kcal_per_mol": 0.00}
{"conformer": "2", "shape": "C3-C4-C5-C6 63°", "relative_energy_kcal_per_mol": 0.65}
{"conformer": "3", "shape": "C3-C4-C5-C6 -30°", "relative_energy_kcal_per_mol": 0.88}

### CC(=O)NCSCC=O

{"conformer": "1", "shape": "C1-C2-N4-C5 -177°; C2-N4-C5-S6 89°; N4-C5-S6-C7 49°; C5-S6-C7-C8 57°; S6-C7-C8-O9 -97°", "relative_energy_kcal_per_mol": 0.00}
{"conformer": "2", "shape": "C1-C2-N4-C5 178°; C2-N4-C5-S6 -102°; N4-C5-S6-C7 62°; C5-S6-C7-C8 79°; S6-C7-C8-O9 119°", "relative_energy_kcal_per_mol": 1.45}
{"conformer": "3", "shape": "C1-C2-N4-C5 -177°; C2-N4-C5-S6 101°; N4-C5-S6-C7 -61°; C5-S6-C7-C8 -78°; S6-C7-C8-O9 -121°", "relative_energy_kcal_per_mol": 1.47}
{"conformer": "4", "shape": "C1-C2-N4-C5 -166°; C2-N4-C5-S6 92°; N4-C5-S6-C7 96°; C5-S6-C7-C8 -63°; S6-C7-C8-O9 13°; hydrogen bond N4-H···O9 2.09 Å", "relative_energy_kcal_per_mol": 1.49}
{"conformer": "5", "shape": "C1-C2-N4-C5 179°; C2-N4-C5-S6 142°; N4-C5-S6-C7 -71°; C5-S6-C7-C8 -72°; S6-C7-C8-O9 116°", "relative_energy_kcal_per_mol": 2.82}

### CC#CC(=O)C(=O)[Si](C)(C)C

{"conformer": "1", "shape": "C3-C4-C6-O7 0°; C4-C6-Si8-C9 180°", "relative_energy_kcal_per_mol": 0.00}
{"conformer": "2", "shape": "C3-C4-C6-O7 -1°; C4-C6-Si8-C9 -60°", "relative_energy_kcal_per_mol": 0.01}
{"conformer": "3", "shape": "C3-C4-C6-O7 0°; C4-C6-Si8-C9 61°", "relative_energy_kcal_per_mol": 0.02}

### C1C[C@@H]2OCOC[C@@H]2N1

{"conformer": "1", "shape": "C2 on C3 equatorial; N9 on C8 axial", "relative_energy_kcal_per_mol": 0.00}
{"conformer": "2", "shape": "C2 on C3 axial; N9 on C8 equatorial", "relative_energy_kcal_per_mol": 4.26}
{"conformer": "3", "shape": "differs in other angles", "relative_energy_kcal_per_mol": 5.07}
{"conformer": "4", "shape": "differs in other angles", "relative_energy_kcal_per_mol": 6.25}

### C1C[C@@H]2OCOC[C@H]2N1

{"conformer": "1", "shape": "C2 on C3 equatorial; N9 on C8 equatorial", "relative_energy_kcal_per_mol": 0.00}
{"conformer": "2", "shape": "differs in other angles", "relative_energy_kcal_per_mol": 5.62}